Computed electron affinities of radicals (isolated molecules, 298.15 K, machine-learned potential, ±0.5 kcal/mol)

radical	anion	electron affinity (kcal/mol)
[CH2]C(=O)c1ccc(O)cn1	[CH2-]C(=O)c1ccc(O)cn1	45.7
CC(=O)c1ccc([O])cn1	CC(=O)c1ccc([O-])cn1	71.9
[CH2]C(=O)c1ccc(O)nc1	[CH2-]C(=O)c1ccc(O)nc1	51.1
CC(=O)c1ccc([O])nc1	CC(=O)c1ccc([O-])nc1	77.2
[CH2]C(=O)c1ccc(S)nc1	[CH2-]C(=O)c1ccc(S)nc1	54.1
CC(=O)c1ccc([S])nc1	CC(=O)c1ccc([S-])nc1	71.1
[CH2]C(=O)c1ccc([N+](=O)[O-])nc1	[CH2-]C(=O)c1ccc([N+](=O)[O-])nc1	64.4
CC(C)(C)c1ccc(C([NH])=O)cn1	CC(C)(C)c1ccc(C([NH-])=O)cn1	74.1